**Calculated conformers (gas phase, atoms numbered as in the SMILES, hydrogens last, ±0.1 kcal/mol)**

C#CC[C@H]1C[C@@H]1c1ccc(Cl)cc1

| conformer | shape | energy above the lowest (kcal/mol) |
| --- | --- | --- |
| 1 | C2-C3-C4-C5 85°; C5-C6-C7-C8 148° | 0.00 |
| 2 | C2-C3-C4-C5 -152°; C5-C6-C7-C8 -128° | 0.29 |
| 3 | C2-C3-C4-C5 -35°; C5-C6-C7-C8 -129° | 0.46 |
| 4 | C2-C3-C4-C5 84°; C5-C6-C7-C8 54° | 0.98 |

C[C@H](CS)OO

| conformer | shape | energy above the lowest (kcal/mol) |
| --- | --- | --- |
| 1 | C1-C2-C3-S4 173°; C2-C3-S4-H13 63°; C1-C2-O5-O6 -68°; C2-O5-O6-H14 -112° | 0.00 |
| 2 | C1-C2-C3-S4 175°; C2-C3-S4-H13 57°; C1-C2-O5-O6 65°; C2-O5-O6-H14 -118° | 0.11 |
| 3 | C1-C2-C3-S4 -58°; C2-C3-S4-H13 -53°; C1-C2-O5-O6 -168°; C2-O5-O6-H14 -129° | 0.26 |
| 4 | C1-C2-C3-S4 66°; C2-C3-S4-H13 68°; C1-C2-O5-O6 65°; C2-O5-O6-H14 -115° | 0.95 |
| 5 | C1-C2-C3-S4 68°; C2-C3-S4-H13 -75°; C1-C2-O5-O6 64°; C2-O5-O6-H14 -116° | 1.04 |

Cc1ccc(S(=O)(=O)CC#N)cc1B(O)O

| conformer | shape | energy above the lowest (kcal/mol) |
| --- | --- | --- |
| 1 | C4-C5-S6-O7 164°; C5-S6-C9-C10 60°; C12-C13-B14-O15 -26°; C13-B14-O15-H25 -4°; C13-B14-O16-H26 -179° | 0.00 |
| 2 | C4-C5-S6-O7 -20°; C5-S6-C9-C10 59°; C12-C13-B14-O15 -6°; C13-B14-O15-H25 178°; C13-B14-O16-H26 -179° | 1.49 |
| 3 | C4-C5-S6-O7 -160°; C5-S6-C9-C10 -59°; C12-C13-B14-O15 -41°; C13-B14-O15-H25 -6°; C13-B14-O16-H26 -2° | 2.40 |

C=CC[C@H](C#N)CC(C)=O

| conformer | shape | energy above the lowest (kcal/mol) |
| --- | --- | --- |
| 1 | C1-C2-C3-C4 -116°; C2-C3-C4-C5 179°; C3-C4-C7-C8 -85°; C4-C7-C8-C9 157° | 0.00 |
| 2 | C1-C2-C3-C4 -116°; C2-C3-C4-C5 -60°; C3-C4-C7-C8 -72°; C4-C7-C8-C9 173° | 0.08 |
| 3 | C1-C2-C3-C4 112°; C2-C3-C4-C5 -65°; C3-C4-C7-C8 -73°; C4-C7-C8-C9 172° | 0.25 |
| 4 | C1-C2-C3-C4 -119°; C2-C3-C4-C5 -172°; C3-C4-C7-C8 -167°; C4-C7-C8-C9 -164° | 0.57 |
| 5 | C1-C2-C3-C4 -102°; C2-C3-C4-C5 67°; C3-C4-C7-C8 -67°; C4-C7-C8-C9 167° | 0.86 |

O=C(CC(F)F)OCc1ccc(F)cc1

| conformer | shape | energy above the lowest (kcal/mol) |
| --- | --- | --- |
| 1 | O1-C2-C3-C4 -33°; C2-C3-C4-F5 -70°; O1-C2-O7-C8 -3°; C2-O7-C8-C9 -84°; O7-C8-C9-C10 -82° | 0.00 |
| 2 | O1-C2-C3-C4 -21°; C2-C3-C4-F5 173°; O1-C2-O7-C8 2°; C2-O7-C8-C9 86°; O7-C8-C9-C10 84° | 0.19 |
| 3 | O1-C2-C3-C4 -40°; C2-C3-C4-F5 -69°; O1-C2-O7-C8 1°; C2-O7-C8-C9 84°; O7-C8-C9-C10 -96° | 0.21 |
| 4 | O1-C2-C3-C4 -30°; C2-C3-C4-F5 -71°; O1-C2-O7-C8 0°; C2-O7-C8-C9 180°; O7-C8-C9-C10 -83° | 0.84 |
| 5 | O1-C2-C3-C4 40°; C2-C3-C4-F5 68°; O1-C2-O7-C8 0°; C2-O7-C8-C9 -176°; O7-C8-C9-C10 80° | 0.86 |

CC(=O)O[C@H](O)C(=O)OCCN

| conformer | shape | energy above the lowest (kcal/mol) |
| --- | --- | --- |
| 1 | C1-C2-O4-C5 -178°; C2-O4-C5-O6 70°; O4-C5-O6-H17 -89°; O4-C5-C7-O8 -49°; C5-C7-O9-C10 -177°; hydrogen bond N12-H···O3 2.30 Å | 0.00 |
| 2 | C1-C2-O4-C5 176°; C2-O4-C5-O6 -131°; O4-C5-O6-H17 -94°; O4-C5-C7-O8 108°; C5-C7-O9-C10 178°; hydrogen bond O6-H···O8 2.13 Å | 1.08 |
| 3 | C1-C2-O4-C5 177°; C2-O4-C5-O6 69°; O4-C5-O6-H17 -77°; O4-C5-C7-O8 -40°; C5-C7-O9-C10 180°; hydrogen bond O6-H···O3 2.25 Å | 1.23 |
| 4 | C1-C2-O4-C5 -177°; C2-O4-C5-O6 73°; O4-C5-O6-H17 -107°; O4-C5-C7-O8 136°; C5-C7-O9-C10 179°; hydrogen bond O6-H···O8 2.17 Å | 1.89 |
| 5 | C1-C2-O4-C5 -177°; C2-O4-C5-O6 72°; O4-C5-O6-H17 -105°; O4-C5-C7-O8 136°; C5-C7-O9-C10 179°; hydrogen bond O6-H···O8 2.19 Å | 2.05 |